**Reaction enthalpies from bond strengths, computed (isolated molecules, 298.15 K, bond dissociation enthalpies in kJ/mol, ±2 kJ/mol)**

O=S(=O)(c1nscc1C#CN(O)c1ncsn1)C1CNCO1 + ClCl (chlorine) → O=S(=O)(c1nscc1C#CN(O)c1ncsn1)C1OCNC1Cl + Cl (hydrogen chloride): ΔH -102 kJ/mol
  broken: C-H in O=S(=O)(c1nscc1C#CN(O)c1ncsn1)C1CNCO1 410, Cl-Cl in ClCl (chlorine) 242
  formed: C-Cl in O=S(=O)(c1nscc1C#CN(O)c1ncsn1)C1OCNC1Cl 323, H-Cl in Cl (hydrogen chloride) 431

CC(=O)NCC=CC[N+](=O)[O-] + OO (hydrogen peroxide) → O=[N+]([O-])CO + CC(=O)NCC=CO: ΔH -252 kJ/mol
  broken: C-C in CC(=O)NCC=CC[N+](=O)[O-] 424, O-O in OO (hydrogen peroxide) 210
  formed: C-O in O=[N+]([O-])CO 404, C-O in CC(=O)NCC=CO 482

COc1ccc(C2CC2)nn1 + CCl (chloromethane) → COC (dimethyl ether) + Clc1ccc(C2CC2)nn1: ΔH 50 kJ/mol
  broken: O-C in COc1ccc(C2CC2)nn1 439, C-Cl in CCl (chloromethane) 350
  formed: O-C in COC (dimethyl ether) 349, C-Cl in Clc1ccc(C2CC2)nn1 390